# Electron affinities of radicals, calculated (isolated molecules, 298.15 K, ±3 kJ/mol)

radical	anion	electron affinity (kJ/mol)
CN(C)CNC(=O)c1cccc(C[O])c1	CN(C)CNC(=O)c1cccc(C[O-])c1	242.8
CN(C)C[N]C(=O)c1cccc(CO)c1	CN(C)C[N-]C(=O)c1cccc(CO)c1	302.0
CN(C)C[N]C(=O)c1cccc(Cl)c1	CN(C)C[N-]C(=O)c1cccc(Cl)c1	308.8
CN(C)C[N]C(=O)c1cccc(C=O)c1	CN(C)C[N-]C(=O)c1cccc(C=O)c1	319.1